**Bond strengths, calculated (gas phase, 298.15 K, from a machine-learned potential, ±1.8 kJ/mol)**

**N=C(N)CF**

bond: radicals formed, bond dissociation enthalpy (kJ/mol)
C-F: [CH2]C(=N)N + [F] (fluorine atom), 437.4
N-H: [NH]C(=N)CF + [H] (hydrogen atom), 418.1
C-N: N=[C]CF + [NH2] (amino radical), 411.6
N-H: [N]=C(N)CF + [H] (hydrogen atom), 405.8
C-H: N=C(N)[CH]F + [H] (hydrogen atom), 385.1
C-C: N=[C]N + [CH2]F, 378.2

**OB(O)Cc1ccsn1**

B-O: [OH] (hydroxyl radical) + O[B]Cc1ccsn1, 629.5
C-H: OB(O)Cc1c[c]sn1 + [H] (hydrogen atom), 491.0
C-H: OB(O)Cc1[c]csn1 + [H] (hydrogen atom), 488.7
O-H: [O]B(O)Cc1ccsn1 + [H] (hydrogen atom), 484.0
C-C: [CH2]B(O)O + [c]1ccsn1, 433.5
C-B: O[B]O + [CH2]c1ccsn1, 410.6
C-H: OB(O)[CH]c1ccsn1 + [H] (hydrogen atom), 362.0